## Bond dissociation enthalpy by substituent, computed (gas phase, 298.15 K, machine-learned potential, ±0.02 eV)

substituent: molecule, product, bond dissociation enthalpy (eV)
- 4-chlorophenyl: C#CCC(=O)CC(=O)c1ccc(Cl)cc1, C#CC[C]=O + [CH2]C(=O)c1ccc(Cl)cc1, 3.434
- acetyl: C#CCC(=O)CC(=O)C(C)=O, C#CC[C]=O + [CH2]C(=O)C(C)=O, 3.372
- methoxy: C#CCC(=O)CC(=O)OC, C#CC[C]=O + [CH2]C(=O)OC, 3.491
- 2-hydroxyethyl: C#CCC(=O)CC(=O)CCO, C#CC[C]=O + [CH2]C(=O)CCO, 3.426
- hydroxy: C#CCC(=O)CC(=O)O, C#CC[C]=O + [CH2]C(=O)O, 3.471
- fluoromethyl: C#CCC(=O)CC(=O)CF, C#CC[C]=O + [CH2]C(=O)CF, 3.374
- H: C#CCC(=O)CC=O, C#CC[C]=O + [CH2]C=O, 3.338

- methylthio: CSCCCC=O, [CH2]CCSC + [CH]=O, 3.660
- trimethylsilyl: C[Si](C)(C)CCCC=O, [CH2]CC[Si](C)(C)C + [CH]=O, 3.645
- carboxy: O=CCCCC(=O)O, [CH]=O + [CH2]CCC(=O)O, 3.667
- aminomethyl: NCCCCC=O, [CH2]CCCN + [CH]=O, 3.654
- allyl: C=CCCCCC=O, [CH2]CCCC=C + [CH]=O, 3.633
- H: CCCC=O, [CH2]CC + [CH]=O, 3.630
- isopropenyl: C=C(C)CCCC=O, [CH2]CCC(=C)C + [CH]=O, 3.635
- cyclobutyl: O=CCCCC1CCC1, [CH]=O + [CH2]CCC1CCC1, 3.636

- chloro: O=Cc1cc(Cl)on1, O=Cc1[c]c(Cl)on1 + [H], 5.377
- acetoxy: CC(=O)Oc1cc(C=O)no1, CC(=O)Oc1[c]c(C=O)no1 + [H], 5.358
- methyl: Cc1cc(C=O)no1, Cc1[c]c(C=O)no1 + [H], 5.322
- carboxy: O=Cc1cc(C(=O)O)on1, O=Cc1[c]c(C(=O)O)on1 + [H], 5.375
- 4-methylphenyl: Cc1ccc(-c2cc(C=O)no2)cc1, Cc1ccc(-c2[c]c(C=O)no2)cc1 + [H], 5.309
- formyl: O=Cc1cc(C=O)on1, O=Cc1[c]c(C=O)on1 + [H], 5.378
- H: O=Cc1ccon1, O=Cc1[c]con1 + [H], 5.336
- fluoro: O=Cc1cc(F)on1, O=Cc1[c]c(F)on1 + [H], 5.402